**Reaction enthalpies from bond strengths, computed (gas phase, 298.15 K, bond dissociation enthalpies in kcal/mol, ±0.5 kcal/mol)**

CC(=O)Cc1cnco1 + hydrogen chloride (Cl) -> Clc1cnco1 + acetone (CC(C)=O); broken C-C in CC(=O)Cc1cnco1 107.0, Cl-H in hydrogen chloride (Cl) 103.0; formed C-Cl in Clc1cnco1 101.3, C-H in acetone (CC(C)=O) 96.4; ΔH 210.0 - 197.7 = 12.3 kcal/mol

C#CC=CC1CC1C#C + hydrogen fluoride (F) -> C#CC=CF + ethynylcyclopropane (C#CC1CC1); broken C-C in C#CC=CC1CC1C#C 115.6, F-H in hydrogen fluoride (F) 136.3; formed C-F in C#CC=CF 125.3, C-H in ethynylcyclopropane (C#CC1CC1) 110.2; ΔH 251.9 - 235.5 = 16.4 kcal/mol

CC(N)CC(C)(C)C + hydrogen chloride (Cl) -> CC(N)Cl + neopentane (CC(C)(C)C); broken C-C in CC(N)CC(C)(C)C 80.5, Cl-H in hydrogen chloride (Cl) 103.0; formed C-Cl in CC(N)Cl 83.2, C-H in neopentane (CC(C)(C)C) 102.5; ΔH 183.5 - 185.7 = -2.2 kcal/mol

O=C(O)CC(=O)OBr + methane (C) -> CCC(=O)OBr + formic acid (O=CO); broken C-C in O=C(O)CC(=O)OBr 85.7, C-H in methane (C) 104.7; formed C-C in CCC(=O)OBr 87.3, C-H in formic acid (O=CO) 98.4; ΔH 190.4 - 185.7 = 4.7 kcal/mol

CC(CBr)C1CC1 + methane (C) -> CC(C)CBr + cyclopropane (C1CC1); broken C-C in CC(CBr)C1CC1 94.5, C-H in methane (C) 104.7; formed C-C in CC(C)CBr 85.4, C-H in cyclopropane (C1CC1) 108.7; ΔH 199.2 - 194.1 = 5.1 kcal/mol